Computed deprotonation enthalpies (gas phase, 298.15 K, from a machine-learned potential, ±0.02 eV)

**COC1CCCC1C(=O)N=[N+]=[N-]**

ion formed,atom,deprotonation enthalpy (eV)
COC1CCC[C-]1C(=O)N=[N+]=[N-],C,15.308

**COC1CCCC1C(=O)O**

ion formed,atom,deprotonation enthalpy (eV)
COC1CCCC1C(=O)[O-],O,14.816
COC1CCC[C-]1C(=O)O,C,15.683

**COC1CCCC1C(N)=O**

ion formed,atom,deprotonation enthalpy (eV)
COC1CCCC1C([NH-])=O,N,15.506
COC1CCC[C-]1C(N)=O,C,15.933

**COC1CCCC1CN**

ion formed,atom,deprotonation enthalpy (eV)
COC1CCCC1C[NH-],N,16.992